# Computed geometry of CCOc1cnc(CCl)nn1, C6H8ClN3O (gas phase, Å, at the energy minimum)

Rotational constants (GHz): 3.428, 0.388, 0.374

19
CCOc1cnc(CCl)nn1 C6H8ClN3O
C -1.125 -2.504 2.553
C -1.182 -1.611 1.342
O 0.075 -0.909 1.282
C 0.222 -0.041 0.281
C 1.448 0.659 0.208
N 1.657 1.516 -0.755
C 0.634 1.657 -1.633
C 0.837 2.602 -2.770
Cl 1.920 1.869 -3.990
N -0.526 1.036 -1.582
N -0.744 0.155 -0.587
H -2.058 -3.057 2.641
H -0.307 -3.217 2.469
H -0.984 -1.917 3.458
H -1.987 -0.881 1.403
H -1.311 -2.175 0.419
H 2.219 0.495 0.949
H 1.319 3.513 -2.433
H -0.108 2.811 -3.256